Geometry of C[C@H]1CC[C@H](S(C)(=O)=O)C[C@@H]1Cc1ccccc1, C15H22O2S (computed, gas phase, Å, at the energy minimum):

Rotational constants (GHz): 0.482, 0.264, 0.191

40
C[C@H]1CC[C@H](S(C)(=O)=O)C[C@@H]1Cc1ccccc1 C15H22O2S
H -1.9970 0.8324 -0.9929
H -0.3846 -1.1990 -0.8943
C -0.1196 0.5056 -3.0208
H 2.4115 -0.5485 0.1218
H -0.3386 -2.3099 4.9886
H 0.2557 0.7440 -4.0175
H 2.2086 -0.0141 2.4223
C 1.4126 -1.4648 -2.9702
H 2.2860 -1.9313 -2.5191
C 0.0467 -2.0915 4.0029
C 0.9687 -0.2127 -2.2238
C 0.1097 -2.5432 1.6365
H -1.4047 2.2470 -2.9192
H -3.0943 1.7506 1.2322
C 1.5364 -1.2010 0.0586
H 0.8235 1.4550 0.0040
H -0.9626 -0.1803 -3.1588
O -2.7309 3.4920 -0.9567
O -0.4922 3.7980 0.0765
C -0.0163 0.7646 -0.1201
C 0.9851 -1.0821 3.8258
C -1.0989 1.4550 -0.9359
C -0.3890 -2.8242 2.9026
H -0.3823 0.5182 0.8771
H -1.1122 -3.6172 3.0327
C 0.4695 -0.5137 -0.8054
H 0.2119 2.4990 -2.2691
C -0.6072 1.7797 -2.3435
C 1.0474 -1.5265 1.4442
H 1.8568 -2.1219 -0.4290
H 1.6652 -1.2220 -4.0023
H -0.2296 -3.1213 0.7855
H 1.3345 -0.5116 4.6750
C 1.4793 -0.8033 2.5546
H 0.6068 -2.2019 -2.9901
C -2.3054 2.4811 1.3903
H -1.5150 2.0880 2.0218
H 1.8258 0.4666 -2.1335
H -2.7178 3.3896 1.8227
S -1.6434 2.9758 -0.1734